Conformers (calculated, isolated molecules, atoms numbered as in the SMILES, hydrogens last, from a machine-learned potential, ±0.1 kcal/mol)

**CC(=O)[C@]12C[C@H](C(N)=O)C[C@@]3(Br)NCC[C@H]3C[C@H]1N[C@H](N)C2**

| conformer | shape | ΔE (kcal/mol) |
| --- | --- | --- |
| 1 | C1-C2-C4-C5 -86°; C5-C6-C7-N8 -145°; C6-C7-N8-H29 172°; N19-C20-N21-H44 38° | 0.00 |
| 2 | C1-C2-C4-C5 70°; C5-C6-C7-N8 177°; C6-C7-N8-H29 23°; N19-C20-N21-H44 175° | 3.90 |
| 3 | C1-C2-C4-C5 -88°; C5-C6-C7-N8 3°; C6-C7-N8-H29 -172°; N19-C20-N21-H44 35° | 3.98 |
| 4 | C1-C2-C4-C5 -57°; C5-C6-C7-N8 -109°; C6-C7-N8-H29 25°; N19-C20-N21-H44 -59° | 5.46 |

**CC(=O)[C@]12C[C@H](C(N)=O)C[C@@]3(Br)NCC[C@@H]3C[C@H]1N[C@H](N)C2**

| conformer | shape | ΔE (kcal/mol) |
| --- | --- | --- |
| 1 | C1-C2-C4-C5 -85°; C5-C6-C7-N8 -137°; C6-C7-N8-H29 29°; N19-C20-N21-H44 76° | 0.00 |
| 2 | C1-C2-C4-C5 -74°; C5-C6-C7-N8 -115°; C6-C7-N8-H29 171°; N19-C20-N21-H44 157° | 0.22 |
| 3 | C1-C2-C4-C5 26°; C5-C6-C7-N8 146°; C6-C7-N8-H29 -10°; N19-C20-N21-H44 151°; hydrogen bond N21-H···O3 2.28 Å | 0.30 |
| 4 | C1-C2-C4-C5 -85°; C5-C6-C7-N8 -139°; C6-C7-N8-H29 29°; N19-C20-N21-H44 -177° | 0.99 |
| 5 | C1-C2-C4-C5 176°; C5-C6-C7-N8 -131°; C6-C7-N8-H29 171°; N19-C20-N21-H44 73° | 2.29 |

**CC(=O)[C@]12C[C@@H](C(N)=O)C[C@]3(Br)NCC[C@H]3C[C@H]1N[C@H](N)C2**

| conformer | shape | ΔE (kcal/mol) |
| --- | --- | --- |
| 1 | C1-C2-C4-C5 -79°; C5-C6-C7-N8 -105°; C6-C7-N8-H29 14°; N19-C20-N21-H44 161°; hydrogen bond N8-H···O3 2.17 Å | 0.00 |
| 2 | C1-C2-C4-C5 -88°; C5-C6-C7-N8 -98°; C6-C7-N8-H29 174°; N19-C20-N21-H44 -59°; hydrogen bond N8-H···O3 2.11 Å | 0.93 |
| 3 | C1-C2-C4-C5 -73°; C5-C6-C7-N8 -113°; C6-C7-N8-H29 174°; N19-C20-N21-H44 83° | 0.94 |
| 4 | C1-C2-C4-C5 -79°; C5-C6-C7-N8 -168°; C6-C7-N8-H29 11°; N19-C20-N21-H44 173° | 1.60 |
| 5 | C1-C2-C4-C5 -58°; C5-C6-C7-N8 89°; C6-C7-N8-H29 -179°; N19-C20-N21-H44 -45° | 3.32 |